# Conformers, computed (gas phase, atoms numbered as in the SMILES, hydrogens last, machine-learned potential, ±0.1 kcal/mol)

## CCC(=O)C1CC1

conformer  shape                                 ΔE (kcal/mol)
1          C1-C2-C3-O4 0°; C2-C3-C5-C6 144°      0.00
2          C1-C2-C3-O4 -107°; C2-C3-C5-C6 -144°  1.12
3          C1-C2-C3-O4 -15°; C2-C3-C5-C6 -49°    2.38

## C=C[C@@H]1CO[C@H](C(F)(F)F)C1

conformer  shape                                 ΔE (kcal/mol)
1          C1-C2-C3-C4 -121°; O5-C6-C7-F8 -179°  0.00
2          C1-C2-C3-C4 121°; O5-C6-C7-F8 -59°    1.00
3          C1-C2-C3-C4 -9°; O5-C6-C7-F8 61°      1.31
4          C1-C2-C3-C4 -128°; O5-C6-C7-F8 58°    1.47
5          C1-C2-C3-C4 4°; O5-C6-C7-F8 176°      2.84

## CC(C)CNC(=O)CC(C)C

conformer  shape                                                                                     ΔE (kcal/mol)
1          C1-C2-C4-N5 62°; C2-C4-N5-C6 81°; C4-N5-C6-O7 3°; N5-C6-C8-C9 123°; C6-C8-C9-C10 -63°     0.00
2          C1-C2-C4-N5 176°; C2-C4-N5-C6 105°; C4-N5-C6-O7 -3°; N5-C6-C8-C9 138°; C6-C8-C9-C10 172°  0.31
3          C1-C2-C4-N5 61°; C2-C4-N5-C6 -105°; C4-N5-C6-O7 1°; N5-C6-C8-C9 -140°; C6-C8-C9-C10 63°   0.45
4          C1-C2-C4-N5 60°; C2-C4-N5-C6 78°; C4-N5-C6-O7 5°; N5-C6-C8-C9 74°; C6-C8-C9-C10 180°      0.93

## C[P@@](CC(=O)OC(F)(F)F)c1cccc2c1CCNC2

conformer  shape                                                                                      ΔE (kcal/mol)
1          C1-P2-C3-C4 177°; P2-C3-C4-O5 85°; C3-C4-O6-C7 177°; C4-O6-C7-F8 63°; C1-P2-C11-C12 -24°   0.00
2          C1-P2-C3-C4 -77°; P2-C3-C4-O5 86°; C3-C4-O6-C7 174°; C4-O6-C7-F8 -60°; C1-P2-C11-C12 -5°   0.04
3          C1-P2-C3-C4 172°; P2-C3-C4-O5 81°; C3-C4-O6-C7 179°; C4-O6-C7-F8 63°; C1-P2-C11-C12 -24°   0.28
4          C1-P2-C3-C4 170°; P2-C3-C4-O5 15°; C3-C4-O6-C7 180°; C4-O6-C7-F8 -61°; C1-P2-C11-C12 -40°  1.57

## CC(C)(C)CC(=O)Nc1cccc(C=O)c1

conformer  shape                                                                                          ΔE (kcal/mol)
1          C1-C2-C5-C6 55°; C2-C5-C6-O7 76°; C5-C6-N8-C9 176°; C6-N8-C9-C10 6°; C12-C13-C14-O15 180°      0.00
2          C1-C2-C5-C6 -60°; C2-C5-C6-O7 -79°; C5-C6-N8-C9 -176°; C6-N8-C9-C10 -1°; C12-C13-C14-O15 180°  0.01
3          C1-C2-C5-C6 176°; C2-C5-C6-O7 78°; C5-C6-N8-C9 175°; C6-N8-C9-C10 -173°; C12-C13-C14-O15 0°    0.43
4          C1-C2-C5-C6 180°; C2-C5-C6-O7 80°; C5-C6-N8-C9 175°; C6-N8-C9-C10 10°; C12-C13-C14-O15 0°      0.81
5          C1-C2-C5-C6 55°; C2-C5-C6-O7 22°; C5-C6-N8-C9 -176°; C6-N8-C9-C10 177°; C12-C13-C14-O15 0°     1.34

## CC(C)[C@@]1(N(C)Cc2cnc3cnnnc3c2)SCC[C@@H]1N

conformer  shape                                                                                         ΔE (kcal/mol)
1          C1-C2-C4-N5 57°; C2-C4-N5-C6 53°; C4-N5-C7-C8 162°; N5-C7-C8-C9 -57°; C20-C21-N22-H43 67°     0.00
2          C1-C2-C4-N5 179°; C2-C4-N5-C6 46°; C4-N5-C7-C8 153°; N5-C7-C8-C9 165°; C20-C21-N22-H43 -176°  1.54
3          C1-C2-C4-N5 64°; C2-C4-N5-C6 -176°; C4-N5-C7-C8 -103°; N5-C7-C8-C9 -49°; C20-C21-N22-H43 95°  2.61
4          C1-C2-C4-N5 -54°; C2-C4-N5-C6 -47°; C4-N5-C7-C8 -151°; N5-C7-C8-C9 55°; C20-C21-N22-H43 170°  3.20
5          C1-C2-C4-N5 169°; C2-C4-N5-C6 98°; C4-N5-C7-C8 -154°; N5-C7-C8-C9 40°; C20-C21-N22-H43 -41°   3.74